Computed bond lengths and angles (gas phase, atoms numbered as in the SMILES, hydrogens last)

COc1ccc(CC[C@H](Cl)c2ccco2)cc1

| bond | length (Å) |
| --- | --- |
| C1-O2 | 1.413 |
| O2-C3 | 1.360 |
| C3:C4 | 1.390 |
| C4:C5 | 1.397 |
| C5:C6 | 1.388 |
| C6-C7 | 1.506 |
| C7-C8 | 1.532 |
| C8-C9 | 1.521 |
| C9-Cl10 | 1.809 |
| C9-C11 | 1.477 |
| C11:C12 | 1.357 |
| C12:C13 | 1.431 |
| C13:C14 | 1.355 |
| C14:O15 | 1.359 |
| C6:C16 | 1.400 |
| C16:C17 | 1.382 |
| C17:C3 | 1.397 |
| O15:C11 | 1.361 |
| C1-H18 | 1.091 |
| C1-H19 | 1.091 |
| C1-H20 | 1.085 |
| C4-H21 | 1.079 |
| C5-H22 | 1.083 |
| C7-H23 | 1.092 |
| C7-H24 | 1.091 |
| C8-H25 | 1.090 |
| C8-H26 | 1.090 |
| C9-H27 | 1.087 |
| C12-H28 | 1.076 |
| C13-H29 | 1.075 |
| C14-H30 | 1.074 |
| C16-H31 | 1.083 |
| C17-H32 | 1.081 |

| angle | value (degrees) |
| --- | --- |
| C1-O2-C3 | 116.9 |
| O2-C3-C4 | 124.6 |
| O2-C3-C17 | 115.7 |
| C4-C3-C17 | 119.7 |
| C3-C4-C5 | 119.4 |
| C4-C5-C6 | 121.8 |
| C5-C6-C7 | 121.6 |
| C5-C6-C16 | 117.8 |
| C7-C6-C16 | 120.6 |
| C6-C7-C8 | 113.1 |
| C7-C8-C9 | 112.1 |
| C8-C9-Cl10 | 108.7 |
| C8-C9-C11 | 113.5 |
| Cl10-C9-C11 | 110.3 |

O=C(O)[C@H]1C[C@H](CCO)C[C@H](C(=O)O)[C@H](NCc2nccs2)C1

| bond | length (Å) |
| --- | --- |
| O1=C2 | 1.208 |
| C2-O3 | 1.347 |
| C2-C4 | 1.512 |
| C4-C5 | 1.524 |
| C5-C6 | 1.533 |
| C6-C7 | 1.529 |
| C7-C8 | 1.525 |
| C8-O9 | 1.415 |
| C6-C10 | 1.534 |
| C10-C11 | 1.535 |
| C11-C12 | 1.515 |
| C12=O13 | 1.204 |
| C12-O14 | 1.349 |
| C11-C15 | 1.541 |
| C15-N16 | 1.460 |
| N16-C17 | 1.457 |
| C17-C18 | 1.495 |
| C18:N19 | 1.303 |
| N19:C20 | 1.372 |
| C20:C21 | 1.363 |
| C21:S22 | 1.710 |
| C15-C23 | 1.532 |
| C23-C4 | 1.535 |
| S22:C18 | 1.722 |
| O3-H24 | 0.966 |
| C4-H25 | 1.095 |
| C5-H26 | 1.093 |
| C5-H27 | 1.090 |
| C6-H28 | 1.092 |
| C7-H29 | 1.092 |
| C7-H30 | 1.096 |
| C8-H31 | 1.089 |
| C8-H32 | 1.094 |
| O9-H33 | 0.964 |
| C10-H34 | 1.091 |
| C10-H35 | 1.092 |
| C11-H36 | 1.091 |
| O14-H37 | 0.966 |
| C15-H38 | 1.102 |
| N16-H39 | 1.015 |
| C17-H40 | 1.089 |
| C17-H41 | 1.099 |
| C20-H42 | 1.078 |
| C21-H43 | 1.076 |
| C23-H44 | 1.091 |
| C23-H45 | 1.088 |

| angle | value (degrees) |
| --- | --- |
| O1-C2-O3 | 121.4 |
| O1-C2-C4 | 126.2 |
| O3-C2-C4 | 112.4 |
| C2-C4-C5 | 110.1 |
| C2-C4-C23 | 111.4 |
| C5-C4-C23 | 115.2 |
| C4-C5-C6 | 115.4 |
| C5-C6-C7 | 110.9 |
| C5-C6-C10 | 110.8 |
| C7-C6-C10 | 110.4 |
| C6-C7-C8 | 113.9 |
| C7-C8-O9 | 112.8 |
| C6-C10-C11 | 116.0 |
| C10-C11-C12 | 109.2 |

O=C(O)[C@H]1C[C@H](CCO)C[C@H](C(=O)O)[C@@H](NCc2nccs2)C1

| bond | length (Å) |
| --- | --- |
| O1=C2 | 1.206 |
| C2-O3 | 1.354 |
| C2-C4 | 1.513 |
| C4-C5 | 1.522 |
| C5-C6 | 1.526 |
| C6-C7 | 1.527 |
| C7-C8 | 1.524 |
| C8-O9 | 1.417 |
| C6-C10 | 1.534 |
| C10-C11 | 1.524 |
| C11-C12 | 1.520 |
| C12=O13 | 1.203 |
| C12-O14 | 1.342 |
| C11-C15 | 1.560 |
| C15-N16 | 1.467 |
| N16-C17 | 1.462 |
| C17-C18 | 1.500 |
| C18:N19 | 1.308 |
| N19:C20 | 1.375 |
| C20:C21 | 1.361 |
| C21:S22 | 1.711 |
| C15-C23 | 1.532 |
| C23-C4 | 1.542 |
| S22:C18 | 1.718 |
| O3-H24 | 0.966 |
| C4-H25 | 1.096 |
| C5-H26 | 1.090 |
| C5-H27 | 1.093 |
| C6-H28 | 1.094 |
| C7-H29 | 1.095 |
| C7-H30 | 1.093 |
| C8-H31 | 1.094 |
| C8-H32 | 1.089 |
| O9-H33 | 0.964 |
| C10-H34 | 1.093 |
| C10-H35 | 1.091 |
| C11-H36 | 1.086 |
| O14-H37 | 0.978 |
| C15-H38 | 1.100 |
| N16-H39 | 1.012 |
| C17-H40 | 1.097 |
| C17-H41 | 1.090 |
| C20-H42 | 1.078 |
| C21-H43 | 1.076 |
| C23-H44 | 1.091 |
| C23-H45 | 1.092 |

| angle | value (degrees) |
| --- | --- |
| O1-C2-O3 | 121.2 |
| O1-C2-C4 | 126.4 |
| O3-C2-C4 | 112.3 |
| C2-C4-C5 | 110.0 |
| C2-C4-C23 | 114.4 |
| C5-C4-C23 | 115.7 |
| C4-C5-C6 | 113.8 |
| C5-C6-C7 | 111.8 |
| C5-C6-C10 | 110.3 |
| C7-C6-C10 | 111.7 |
| C6-C7-C8 | 113.6 |
| C7-C8-O9 | 112.7 |
| C6-C10-C11 | 112.7 |
| C10-C11-C12 | 110.2 |

O=C(O)[C@H]1C[C@H](CCO)C[C@@H](C(=O)O)[C@H](NCc2nccs2)C1

| bond | length (Å) |
| --- | --- |
| O1=C2 | 1.206 |
| C2-O3 | 1.350 |
| C2-C4 | 1.513 |
| C4-C5 | 1.524 |
| C5-C6 | 1.531 |
| C6-C7 | 1.528 |
| C7-C8 | 1.524 |
| C8-O9 | 1.415 |
| C6-C10 | 1.535 |
| C10-C11 | 1.526 |
| C11-C12 | 1.534 |
| C12=O13 | 1.202 |
| C12-O14 | 1.338 |
| C11-C15 | 1.543 |
| C15-N16 | 1.472 |
| N16-C17 | 1.460 |
| C17-C18 | 1.497 |
| C18:N19 | 1.303 |
| N19:C20 | 1.373 |
| C20:C21 | 1.361 |
| C21:S22 | 1.711 |
| C15-C23 | 1.534 |
| C23-C4 | 1.537 |
| S22:C18 | 1.720 |
| O3-H24 | 0.966 |
| C4-H25 | 1.095 |
| C5-H26 | 1.089 |
| C5-H27 | 1.093 |
| C6-H28 | 1.093 |
| C7-H29 | 1.091 |
| C7-H30 | 1.096 |
| C8-H31 | 1.095 |
| C8-H32 | 1.089 |
| O9-H33 | 0.963 |
| C10-H34 | 1.089 |
| C10-H35 | 1.093 |
| C11-H36 | 1.097 |
| O14-H37 | 0.987 |
| C15-H38 | 1.095 |
| N16-H39 | 1.016 |
| C17-H40 | 1.096 |
| C17-H41 | 1.091 |
| C20-H42 | 1.078 |
| C21-H43 | 1.076 |
| C23-H44 | 1.092 |
| C23-H45 | 1.090 |

| angle | value (degrees) |
| --- | --- |
| O1-C2-O3 | 121.5 |
| O1-C2-C4 | 126.1 |
| O3-C2-C4 | 112.3 |
| C2-C4-C5 | 110.1 |
| C2-C4-C23 | 111.2 |
| C5-C4-C23 | 115.5 |
| C4-C5-C6 | 115.0 |
| C5-C6-C7 | 111.6 |
| C5-C6-C10 | 110.6 |
| C7-C6-C10 | 110.6 |
| C6-C7-C8 | 114.1 |
| C7-C8-O9 | 113.1 |
| C6-C10-C11 | 114.9 |
| C10-C11-C12 | 110.3 |

CCO[C@H](CO)c1ccc(C)cc1

| bond | length (Å) |
| --- | --- |
| C1-C2 | 1.508 |
| C2-O3 | 1.419 |
| O3-C4 | 1.418 |
| C4-C5 | 1.518 |
| C5-O6 | 1.411 |
| C4-C7 | 1.507 |
| C7:C8 | 1.391 |
| C8:C9 | 1.391 |
| C9:C10 | 1.393 |
| C10-C11 | 1.503 |
| C10:C12 | 1.396 |
| C12:C13 | 1.389 |
| C13:C7 | 1.394 |
| C1-H14 | 1.088 |
| C1-H15 | 1.088 |
| C1-H16 | 1.089 |
| C2-H17 | 1.096 |
| C2-H18 | 1.094 |
| C4-H19 | 1.097 |
| C5-H20 | 1.095 |
| C5-H21 | 1.088 |
| O6-H22 | 0.962 |
| C8-H23 | 1.083 |
| C9-H24 | 1.082 |
| C11-H25 | 1.088 |
| C11-H26 | 1.091 |
| C11-H27 | 1.089 |
| C12-H28 | 1.083 |
| C13-H29 | 1.082 |

| angle | value (degrees) |
| --- | --- |
| C1-C2-O3 | 108.2 |
| C2-O3-C4 | 113.0 |
| O3-C4-C5 | 105.2 |
| O3-C4-C7 | 112.8 |
| C5-C4-C7 | 111.2 |
| C4-C5-O6 | 111.4 |
| C4-C7-C8 | 120.7 |
| C4-C7-C13 | 120.5 |
| C8-C7-C13 | 118.7 |
| C7-C8-C9 | 120.7 |
| C8-C9-C10 | 120.9 |
| C9-C10-C11 | 121.0 |
| C9-C10-C12 | 118.2 |
| C11-C10-C12 | 120.8 |

CN(C)/C=C/O

| bond | length (Å) |
| --- | --- |
| C1-N2 | 1.453 |
| N2-C3 | 1.445 |
| N2-C4 | 1.403 |
| C4=C5 | 1.337 |
| C5-O6 | 1.373 |
| C1-H7 | 1.089 |
| C1-H8 | 1.098 |
| C1-H9 | 1.088 |
| C3-H10 | 1.088 |
| C3-H11 | 1.089 |
| C3-H12 | 1.100 |
| C4-H13 | 1.085 |
| C5-H14 | 1.078 |
| O6-H15 | 0.960 |

| angle | value (degrees) |
| --- | --- |
| C1-N2-C3 | 112.2 |
| C1-N2-C4 | 112.8 |
| C3-N2-C4 | 114.9 |
| N2-C4-C5 | 126.3 |
| C4-C5-O6 | 124.6 |